Conformers, calculated (gas phase, atoms numbered as in the SMILES, hydrogens last, machine-learned potential, ±0.1 kcal/mol):

**CC[C@H](/N=N/c1ncc[nH]1)Oc1ccccc1Cc1ncn[nH]1**

| conformer | shape | energy above the lowest (kcal/mol) |
| --- | --- | --- |
| 1 | C1-C2-C3-N4 67°; C2-C3-N4-N5 -101°; N4-N5-C6-N7 6°; C2-C3-O11-C12 -162°; C3-O11-C12-C13 2°; hydrogen bond N10-H···N22 2.00 Å; hydrogen bond N23-H···N5 1.90 Å | 0.00 |
| 2 | C1-C2-C3-N4 59°; C2-C3-N4-N5 84°; N4-N5-C6-N7 -2°; C2-C3-O11-C12 -176°; C3-O11-C12-C13 72°; hydrogen bond N23-H···N7 1.92 Å | 4.34 |
| 3 | C1-C2-C3-N4 -178°; C2-C3-N4-N5 -162°; N4-N5-C6-N7 -4°; C2-C3-O11-C12 65°; C3-O11-C12-C13 0°; hydrogen bond N10-H···N22 2.05 Å; hydrogen bond N23-H···N5 1.93 Å | 5.21 |
| 4 | C1-C2-C3-N4 65°; C2-C3-N4-N5 -112°; N4-N5-C6-N7 177°; C2-C3-O11-C12 -170°; C3-O11-C12-C13 5°; hydrogen bond N23-H···N5 2.11 Å | 5.25 |
| 5 | C1-C2-C3-N4 60°; C2-C3-N4-N5 77°; N4-N5-C6-N7 -164°; C2-C3-O11-C12 -38°; C3-O11-C12-C13 -40°; hydrogen bond N10-H···N22 2.10 Å; hydrogen bond N23-H···N4 2.02 Å | 5.72 |

**CC[C@H]1[C@H](/C=N\O[Si](C)(C)C)[C@]2(N)NCO[C@H]12**

| conformer | shape | energy above the lowest (kcal/mol) |
| --- | --- | --- |
| 1 | C1-C2-C3-C4 -175°; C3-C4-C5-N6 -166°; C5-N6-O7-Si8 -178°; N6-O7-Si8-C9 -61°; C4-C12-N13-H35 -62° | 0.00 |
| 2 | C1-C2-C3-C4 -175°; C3-C4-C5-N6 -167°; C5-N6-O7-Si8 165°; N6-O7-Si8-C9 -177°; C4-C12-N13-H35 175° | 0.37 |
| 3 | C1-C2-C3-C4 -177°; C3-C4-C5-N6 62°; C5-N6-O7-Si8 -177°; N6-O7-Si8-C9 178°; C4-C12-N13-H35 168° | 0.45 |
| 4 | C1-C2-C3-C4 -54°; C3-C4-C5-N6 -166°; C5-N6-O7-Si8 176°; N6-O7-Si8-C9 59°; C4-C12-N13-H35 -179° | 1.31 |
| 5 | C1-C2-C3-C4 67°; C3-C4-C5-N6 -37°; C5-N6-O7-Si8 175°; N6-O7-Si8-C9 -63°; C4-C12-N13-H35 156°; hydrogen bond N14-H···O7 2.00 Å | 2.85 |

**CC[C@H]1[C@H](/C=N\O[Si](C)(C)C)[C@@]2(N)NCO[C@@H]12**

| conformer | shape | energy above the lowest (kcal/mol) |
| --- | --- | --- |
| 1 | C1-C2-C3-C4 -173°; C3-C4-C5-N6 -172°; C5-N6-O7-Si8 173°; N6-O7-Si8-C9 -63°; C4-C12-N13-H35 -174° | 0.00 |
| 2 | C1-C2-C3-C4 65°; C3-C4-C5-N6 -172°; C5-N6-O7-Si8 175°; N6-O7-Si8-C9 -61°; C4-C12-N13-H35 -174° | 0.12 |
| 3 | C1-C2-C3-C4 -173°; C3-C4-C5-N6 -173°; C5-N6-O7-Si8 -178°; N6-O7-Si8-C9 -62°; C4-C12-N13-H35 66° | 0.74 |
| 4 | C1-C2-C3-C4 65°; C3-C4-C5-N6 -173°; C5-N6-O7-Si8 178°; N6-O7-Si8-C9 59°; C4-C12-N13-H35 -178° | 0.95 |
| 5 | C1-C2-C3-C4 -177°; C3-C4-C5-N6 -49°; C5-N6-O7-Si8 -180°; N6-O7-Si8-C9 -60°; C4-C12-N13-H35 77°; hydrogen bond N13-H···O7 2.19 Å | 2.11 |

**CC[C@H]1[C@@H](/C=N\O[Si](C)(C)C)[C@]2(N)NCO[C@H]12**

| conformer | shape | energy above the lowest (kcal/mol) |
| --- | --- | --- |
| 1 | C1-C2-C3-C4 -177°; C3-C4-C5-N6 -75°; C5-N6-O7-Si8 173°; N6-O7-Si8-C9 -62°; C4-C12-N13-H35 -79° | 0.00 |
| 2 | C1-C2-C3-C4 -177°; C3-C4-C5-N6 -73°; C5-N6-O7-Si8 177°; N6-O7-Si8-C9 59°; C4-C12-N13-H35 -63° | 0.81 |
| 3 | C1-C2-C3-C4 -177°; C3-C4-C5-N6 -84°; C5-N6-O7-Si8 174°; N6-O7-Si8-C9 62°; C4-C12-N13-H35 158° | 1.34 |
| 4 | C1-C2-C3-C4 73°; C3-C4-C5-N6 -108°; C5-N6-O7-Si8 180°; N6-O7-Si8-C9 179°; C4-C12-N13-H35 162° | 1.66 |
| 5 | C1-C2-C3-C4 -59°; C3-C4-C5-N6 -72°; C5-N6-O7-Si8 -179°; N6-O7-Si8-C9 180°; C4-C12-N13-H35 -64° | 2.31 |